# Tautomers, calculated (isolated molecules, 298.15 K, from a machine-learned potential, ±2 kJ/mol)

tautomer A: tautomer B; ΔH (A to B) (kJ/mol); ΔG (A to B) (kJ/mol); B at equilibrium (%)
CS(=O)(=O)c1cc(N)oc1C(=O)O: CS(=O)(=O)C1=CC(=N)OC1=C(O)O; 88.6; 90.4; <1
CS(=O)(=O)c1cc(N)oc1C(=O)O: CS(=O)(=O)C1=C(C(=O)O)OC(=N)C1; 40.6; 38.7; <1
CS(=O)(=O)c1cc(N)oc1C(=O)O: CS(=O)(=O)C1=CC(=N)OC1C(=O)O; 33.3; 31.4; <1
CS(=O)(=O)c1cc(S(C)(=O)=O)c(O)o1: CS(=O)(=O)C1=CC(S(C)(=O)=O)C(=O)O1; -5.4; -7.1; 95
CS(=O)(=O)c1coc(O)c1: CS(=O)(=O)C1=COC(=O)C1; -43.1; -42.0; >99